## Reaction thermochemistry (calculated, gas phase, 298.15 K, ±3 kJ/mol)

reaction: type; ΔH (kJ/mol)
N#CCNC(=O)NCC(F)(F)F + chlorine (ClCl) → N#CC(Cl)NC(=O)NCC(F)(F)F + hydrogen chloride (Cl): chlorination of a saturated carbon; -107
N#CCNC(=O)NCC(F)(F)F + water (O) → N#CCN + O=C(O)NCC(F)(F)F: hydrolysis of the C(=O)-N bond; 5
N#CCNC(=O)NCC(F)(F)F + chlorine (ClCl) → N#CCNC(=O)NC(Cl)C(F)(F)F + hydrogen chloride (Cl): chlorination of a saturated carbon; -108
N#CCNC(=O)NCC(F)(F)F + water (O) → N#CCNC(=O)O + NCC(F)(F)F: hydrolysis of the C(=O)-N bond; 7
CC(=O)COCBr + methanol (CO) → COC(C)(O)COCBr: addition of methanol to the carbonyl group; -48
CC(=O)COCBr + hydrogen ([H][H]) → CC(O)COCBr: hydrogenation of the C=O bond; -73
CC(=O)COCBr + hydrogen cyanide (C#N) → CC(O)(C#N)COCBr: addition of hydrogen cyanide to the carbonyl group; -53
CC(=O)COCBr + water (O) → CC(O)(O)COCBr: hydration of the carbonyl group; -33
CC(CCC(F)(F)F)C(=O)O + chlorine (ClCl) → O=C(O)C(CCl)CCC(F)(F)F + hydrogen chloride (Cl): chlorination of a saturated carbon; -112
CC(CCC(F)(F)F)C(=O)O → CCCCC(F)(F)F + carbon dioxide (O=C=O): loss of carbon dioxide; -25
CC(CCC(F)(F)F)C(=O)O + methanol (CO) → COC(=O)C(C)CCC(F)(F)F + water (O): esterification with methanol; -21
CC(CCC(F)(F)F)C(=O)O + methane (C) → propionic acid (CCC(=O)O) + CCCC(F)(F)F: exchange of groups with methane; 13
NN1CCN(C(F)(F)F)CC1 + chlorine (ClCl) → NN1CCN(C(F)(F)F)CC1Cl + hydrogen chloride (Cl): chlorination of a saturated carbon; -142
NN1CCN(C(F)(F)F)CC1 + chlorine (ClCl) → NN1CCN(C(F)(F)F)C(Cl)C1 + hydrogen chloride (Cl): chlorination of a saturated carbon; -125
COCO[SiH3] + chlorine (ClCl) → COC(Cl)O[SiH3] + hydrogen chloride (Cl): chlorination of a saturated carbon; -141
COCO[SiH3] + chlorine (ClCl) → [SiH3]OCOCCl + hydrogen chloride (Cl): chlorination of a saturated carbon; -131
NCCC#CCC(N)=O + methane (C) → CCC#CCC(N)=O + methylamine (CN): exchange of groups with methane; 30
NCCC#CCC(N)=O + water (O) → ammonia (N) + NCCC#CCC(=O)O: hydrolysis of the C(=O)-N bond; 16
NCCC#CCC(N)=O + hydrogen ([H][H]) → NCCC=CCC(N)=O: hydrogenation of the C#C bond to C=C; -162
NCCC#CCC(N)=O + chlorine (ClCl) → NC(=O)CC#CCC(N)Cl + hydrogen chloride (Cl): chlorination of a saturated carbon; -148